Geometry, computed (isolated molecules, Å, at the energy minimum):

24
C9H11NO2S
H 2.3614 1.5496 1.8315
C 0.0113 -0.1627 -0.3874
H -0.5180 -2.6114 0.9552
H 0.9016 3.6800 -0.3485
C -1.9843 -4.0844 0.2175
C 0.5720 1.0015 -0.7190
O -1.4223 -0.2159 -2.2773
C -1.0202 -0.7669 -1.2644
C -1.5545 -2.0803 -0.8732
O 1.9458 0.9230 1.2249
C 1.6123 1.6908 0.0929
C -2.8363 -4.1744 -0.8517
H 2.9248 4.0360 0.8467
H 0.3159 -0.6702 0.5152
H 2.5014 1.8250 -0.5428
H 0.2588 1.4872 -1.6369
N 2.1667 3.6537 1.3961
H -1.8914 -4.8467 0.9748
S -2.7489 -2.8100 -1.8709
C -1.2454 -2.8778 0.2048
H -3.5104 -4.9810 -1.0869
H 0.2286 2.9516 1.1169
C 1.1392 3.0749 0.5310
H 1.7918 4.4084 1.9515

Structure: NC[C@@H](O)/C=C/C(=O)c1cccs1

24
C9H11NO2S
S 0.6302 -3.2645 -1.2579
H -1.0870 1.7462 -0.2661
H 1.5438 3.1184 0.3574
C -0.1163 -2.3056 -0.0383
H 0.7247 1.9084 1.3675
H -1.2018 -5.2513 1.1118
H -0.5976 3.9986 -0.9388
C 0.0229 -4.7056 -0.5825
C 0.7702 -0.1491 -1.0152
N -0.2271 3.8330 1.1813
H -1.3454 -2.6700 1.6843
H 1.4240 -0.7611 -1.6235
H -1.0075 3.4780 1.7183
C -0.1373 2.1871 -0.5821
H 0.3184 4.4155 1.7996
O -0.6116 -0.2294 0.9117
C 0.6964 1.1639 -1.2783
C -0.8083 -3.0935 0.8501
H 1.3008 1.5655 -2.0837
O -0.3560 3.2466 -1.4955
C -0.0267 -0.8328 0.0235
H 0.2474 -5.6533 -1.0424
C 0.5730 2.7242 0.6597
C -0.7293 -4.4692 0.5391

Structure: NC[C@@H](O)/C=C\C(=O)c1cccs1

46
C14H24BNO5S
S 3.8736 0.9085 -1.4852
C 2.9918 2.4977 -1.6921
H -1.2097 -2.1160 -1.7808
H -1.1858 1.2573 -0.6469
H -2.7674 -1.4094 0.1230
C 1.9542 2.5007 -2.8045
H 1.6655 -1.2199 -1.0104
O -1.1673 1.0050 4.7531
C 0.6363 1.7781 -2.4633
C -1.1610 -0.2158 2.6696
H -1.8286 2.7767 3.5245
O -1.7249 2.0751 2.8698
C 0.7119 0.6590 -1.4170
H 0.1846 1.3862 -3.3758
H 3.4805 -1.1359 -2.5131
H 0.6025 -3.6776 0.5135
H 2.5325 2.7657 -0.7402
H 1.7207 3.5422 -3.0332
C 1.5043 -0.5654 -1.8697
H -0.0760 -2.0807 3.2007
C -2.2590 -2.1093 2.7095
H -3.3916 -0.2257 2.3252
B -0.3652 -2.1085 -0.0613
H -2.3688 -0.0265 -1.8800
C -0.8367 -0.6172 0.2555
H 2.7812 0.1399 -3.4773
H 2.4035 2.0967 -3.7106
C -2.4787 -0.7360 2.0205
C -0.2063 0.0397 1.4953
C 2.8694 -0.2350 -2.4603
H 0.9351 -1.1292 -2.6125
O 0.4253 -2.7845 0.8202
H -0.0633 2.5229 -2.0758
O -0.8099 -2.7560 -1.1744
H 0.7886 -0.3503 1.7049
C -1.3274 0.9809 3.5601
H 1.2205 1.0593 -0.5350
H -1.1138 -1.4366 4.4928
C -1.0010 -1.5562 3.4191
N -2.3034 -0.6317 0.5793
C -0.7038 0.3227 -0.9535
H 3.7649 3.2336 -1.9055
H -2.0617 -2.9184 2.0081
O -1.4445 -0.2112 -2.0681
H -3.0657 -2.4093 3.3745
H -0.1252 1.1144 1.3272

Structure: O=C(O)[C@@]12CC[C@@H]1N[C@@](B(O)O)([C@H](O)[C@@H]1CCCSCC1)C2

46
C14H24BNO5S
H -1.5168 1.0241 0.4838
O -1.1968 1.0463 -1.5498
O 1.4917 -2.2185 -0.7669
H -0.2026 -0.2611 -2.5535
C 0.4678 1.6896 0.1001
H 2.5094 3.8816 -3.2126
C -1.9907 -2.5251 0.5786
C 2.3706 3.5353 -2.1878
H 1.9150 3.8995 0.7455
H -0.5218 -0.2536 2.0531
C 1.6803 2.1764 -2.1711
H 3.3603 3.4521 -1.7344
C -1.2700 -3.8461 0.2044
H 1.9412 0.4619 -0.8793
H 0.6366 5.0954 0.7357
H 0.8754 -1.2222 1.5875
H 0.7167 -3.6056 1.1991
S 1.4700 4.8930 -1.4078
C -0.3416 -3.6866 1.4286
H 0.6596 2.2721 -2.5382
N -1.8401 -1.3626 -0.2845
H -1.9114 -4.7240 0.2295
C -0.7146 0.7728 -0.2195
H -1.9566 -1.6376 -1.2536
H -2.7706 -3.1673 4.2637
C 1.0195 4.2205 0.2107
C -0.4898 -0.7396 -0.0589
H 2.5617 1.9333 -0.2344
O 0.4047 -1.0100 -2.4572
H -3.0342 -2.6590 0.8565
H -0.4995 -4.4361 2.1983
C -0.1886 -1.0706 1.4117
H -2.1144 0.7584 -1.5551
H 2.2118 1.5296 -2.8726
O -1.5417 -1.3117 3.8995
O -2.3857 -3.3185 3.3917
H -0.6696 3.2139 1.0722
C -0.0523 3.1323 0.1735
H 0.7778 1.4024 1.1099
C 1.7098 1.5226 -0.7826
H -0.7068 3.3253 -0.6768
C -0.9981 -2.3142 1.7638
H 2.0026 -2.5087 -1.5270
C -1.6367 -2.2246 3.1199
H -0.7584 -3.8080 -0.7558
B 0.5271 -1.3270 -1.1377

Structure: O=C(O)[C@@]12CC[C@@H]1N[C@@](B(O)O)([C@H](O)[C@H]1CCCSCC1)C2

45
C12H25FN6O
H -5.2446 2.3749 0.9057
H 1.9573 -4.1877 1.5598
H -1.8099 -0.5388 -0.5535
C 3.0307 -2.5047 0.9069
C -4.3542 3.1179 -0.9185
H 2.3831 -1.6341 -1.4638
N 2.3256 -0.3044 1.6125
H -2.5612 4.0636 -1.1138
H -3.7644 3.2945 1.1407
H 2.3244 0.0980 -1.1790
H -4.8882 4.0676 -0.9183
N 4.5452 0.7479 0.0118
F 3.7951 -2.5859 2.0798
C 0.8463 -3.3496 -0.0833
N -1.3228 0.2631 -0.1925
H 1.1760 -2.6539 1.9410
C -0.0542 -2.1565 -0.3676
H -3.9687 0.4993 -0.0673
H 4.3304 1.0106 -0.9393
H -0.7351 -2.0465 0.4794
N 4.3123 -0.6488 0.1505
H 2.9373 -0.2460 2.4140
H 0.1798 -4.2028 0.0480
H 3.5984 -3.0287 0.1345
H 2.0038 0.6114 1.3270
C 2.9393 -1.0324 0.5232
C 2.0901 -0.8698 -0.7453
C -3.4305 1.2684 0.4999
N 0.6595 -0.8989 -0.5405
H -3.2936 0.8874 1.5126
H 3.9260 1.2775 0.6194
H -0.6579 -2.3797 -1.2555
H -1.4951 2.2023 0.4521
C -4.2490 2.5555 0.4963
C -2.0764 1.5042 -0.1513
O 0.6652 1.3623 -0.2583
H 1.4646 -3.5844 -0.9519
H -4.9314 2.4249 -1.5382
H -1.2787 2.3137 -1.9802
H 4.9403 -0.9713 0.8748
H -2.7492 1.3580 -2.1833
C -2.2563 2.1035 -1.5486
C 0.0411 0.3053 -0.3350
N -3.0648 3.3134 -1.5712
C 1.7145 -3.2004 1.1664

Structure: NN[C@@]1(N)CN(C(=O)N[C@@H]2CCCNC2)CCC[C@@H]1F

45
C12H25FN6O
H 0.2866 -3.3137 4.9529
H 1.6349 -0.1570 2.7426
F 1.1441 2.7275 -3.8718
C -0.6721 -0.2861 0.0939
H 2.1075 0.8246 -2.3319
H 0.0155 1.1989 -4.5121
H 0.4786 3.2230 -1.5045
O -1.4054 0.5938 0.5426
H 0.3231 -2.0225 0.5382
H 0.6058 -1.1182 6.1377
H -1.0783 3.3380 -3.6204
H 0.2890 0.9689 2.5624
C 0.6182 -1.3026 -1.7431
C 0.5337 1.4951 -3.5973
C -0.2440 -1.1069 2.3547
C -0.5060 1.7351 -2.5084
H -1.4434 -0.1196 -3.0561
C 0.1220 -2.4438 2.9801
N -2.4826 3.1633 -2.2586
H 1.8317 -1.3988 4.9113
H 1.1652 -2.6740 2.7352
C 0.7652 -1.2083 5.0636
C -0.0364 -2.3768 4.4955
N -1.5378 2.5735 -3.1435
H 1.9424 -1.6168 -3.3443
H -2.1288 0.6558 -1.6371
H -3.2444 2.5133 -2.1309
C 1.6243 0.5062 -3.2558
N 0.4606 0.0732 4.4399
H 1.4614 -1.2201 -1.0542
C 1.1206 -0.9324 -3.1311
C -1.1964 0.4143 -2.1392
N 0.1596 2.2781 -1.3447
H -0.4976 -3.2383 2.5583
H 0.2976 -2.3513 -1.7547
C 0.5827 0.0128 2.9911
H -2.0660 3.3286 -1.3463
H -0.4107 2.2154 -0.5114
H -1.3020 -0.8964 2.5350
H -1.0928 -2.2428 4.7442
N -0.0169 -1.1589 0.9202
H 0.3588 -1.1353 -3.8864
H 2.3605 0.5652 -4.0577
H -0.4770 0.3627 4.6902
N -0.4511 -0.4467 -1.2482

Structure: NN[C@@]1(N)CN(C(=O)N[C@H]2CCCNC2)CCC[C@@H]1F